Electron affinities of radicals (computed, isolated molecules, 298.15 K, from a machine-learned potential, ±0.6 kcal/mol)

radical	anion	electron affinity (kcal/mol)
N#CCOC(=O)[C](O)C1CC1	N#CCOC(=O)[C-](O)C1CC1	36.6
COC(=O)CN(C)C(=O)[CH]C(C)(C)C	COC(=O)CN(C)C(=O)[CH-]C(C)(C)C	40.9
CC(=O)NC(C)(C)[CH]C#N	CC(=O)NC(C)(C)[CH-]C#N	45.4
[CH2]C(=O)NC(C)(C)CC#N	[CH2-]C(=O)NC(C)(C)CC#N	45.7
COC(=O)[CH]N(C)C(=O)CC(C)(C)C	COC(=O)[CH-]N(C)C(=O)CC(C)(C)C	45.7
N#C[CH]OC(=O)C(O)C1CC1	N#C[CH-]OC(=O)C(O)C1CC1	46.7
O=C(CCNc1cnncn1)[C]1CCCc2nnsc2N1	O=C(CCNc1cnncn1)[C-]1CCCc2nnsc2N1	60.3
N#CCOC(=O)C([O])C1CC1	N#CCOC(=O)C([O-])C1CC1	66.5
CC(=O)[N]C(C)(C)CC#N	CC(=O)[N-]C(C)(C)CC#N	73.9
O=C(CCNc1cnncn1)C1CCCc2nnsc2[N]1	O=C(CCNc1cnncn1)C1CCCc2nnsc2[N-]1	75.4
O=C([CH]CNc1cnncn1)C1CCCc2nnsc2N1	O=C([CH-]CNc1cnncn1)C1CCCc2nnsc2N1	77.8
O=C(CC[N]c1cnncn1)C1CCCc2nnsc2N1	O=C(CC[N-]c1cnncn1)C1CCCc2nnsc2N1	86.1